Reaction thermochemistry, calculated (gas phase, 298.15 K, machine-learned potential, ±0.03 eV)

{"reaction": "O=[N+]([O-])c1ccc(Cl)[nH]1 + 3 [H][H] = Nc1ccc(Cl)[nH]1 + 2 O", "type": "reduction of the nitro group with hydrogen", "reaction_enthalpy_ev": -4.644, "gibbs_energy_of_reaction_ev": -4.548, "log10_k": 76.9}
{"reaction": "O=[N+]([O-])c1ccc([N+](=O)[O-])[nH]1 + O[N+](=O)[O-] = O=[N+]([O-])c1cc([N+](=O)[O-])c([N+](=O)[O-])[nH]1 + O", "type": "nitration of the aromatic ring with nitric acid", "reaction_enthalpy_ev": -0.693, "gibbs_energy_of_reaction_ev": -0.659, "log10_k": 11.1}
{"reaction": "OCc1ccc(C(F)(F)F)[nH]1 + ClCl = OCc1[nH]c(C(F)(F)F)cc1Cl + Cl", "type": "chlorination of the aromatic ring", "reaction_enthalpy_ev": -1.164, "gibbs_energy_of_reaction_ev": -1.143, "log10_k": 19.3}